**Computed conformers (gas phase, atoms numbered as in the SMILES, hydrogens last, ±0.4 kJ/mol)**

O=C(CC(=O)C(F)F)c1ccncc1:

| conformer | shape | energy above the lowest (kJ/mol) |
| --- | --- | --- |
| 1 | O1-C2-C3-C4 0°; C2-C3-C4-O5 115°; C3-C4-C6-F7 -137°; O1-C2-C9-C10 1° | 0.0 |
| 2 | O1-C2-C3-C4 -111°; C2-C3-C4-O5 18°; C3-C4-C6-F7 69°; O1-C2-C9-C10 -175° | 1.2 |
| 3 | O1-C2-C3-C4 -116°; C2-C3-C4-O5 -118°; C3-C4-C6-F7 51°; O1-C2-C9-C10 6° | 4.0 |
| 4 | O1-C2-C3-C4 -85°; C2-C3-C4-O5 -96°; C3-C4-C6-F7 61°; O1-C2-C9-C10 164° | 6.2 |

O/N=C/C(=N/c1ccncn1)c1ccccc1F:

| conformer | shape | energy above the lowest (kJ/mol) |
| --- | --- | --- |
| 1 | H19-O1-N2-C3 -180°; N2-C3-C4-N5 -175°; C4-N5-C6-C7 84°; C3-C4-C12-C13 -115° | 0.0 |
| 2 | H19-O1-N2-C3 -180°; N2-C3-C4-N5 -176°; C4-N5-C6-C7 -126°; C3-C4-C12-C13 61° | 0.2 |
| 3 | H19-O1-N2-C3 179°; N2-C3-C4-N5 -173°; C4-N5-C6-C7 -126°; C3-C4-C12-C13 -116° | 1.0 |

O/N=C\C(=N/c1ccncn1)c1ccccc1F:

| conformer | shape | energy above the lowest (kJ/mol) |
| --- | --- | --- |
| 1 | H19-O1-N2-C3 -179°; N2-C3-C4-N5 -76°; C4-N5-C6-C7 129°; C3-C4-C12-C13 -158° | 0.0 |
| 2 | H19-O1-N2-C3 180°; N2-C3-C4-N5 -138°; C4-N5-C6-C7 -126°; C3-C4-C12-C13 -147° | 2.8 |
| 3 | H19-O1-N2-C3 -179°; N2-C3-C4-N5 -116°; C4-N5-C6-C7 124°; C3-C4-C12-C13 27° | 9.4 |